Calculated conformers (isolated molecules, atoms numbered as in the SMILES, hydrogens last, machine-learned potential, ±0.1 kcal/mol):

**CS(=O)(=O)c1oc(F)c(/C=C\C=N/c2ccc[nH]2)c1OC(F)(F)F**

conformer: shape, relative energy (kcal/mol)
1: C1-S2-C5-O6 -79°; C7-C9-C10-C11 -147°; C10-C11-C12-N13 -162°; C12-N13-C14-C15 28°; C9-C19-O20-C21 89°, 0.00
2: C1-S2-C5-O6 72°; C7-C9-C10-C11 38°; C10-C11-C12-N13 -165°; C12-N13-C14-C15 26°; C9-C19-O20-C21 84°, 0.27
3: C1-S2-C5-O6 -67°; C7-C9-C10-C11 38°; C10-C11-C12-N13 -165°; C12-N13-C14-C15 25°; C9-C19-O20-C21 -91°, 0.47
4: C1-S2-C5-O6 -82°; C7-C9-C10-C11 -139°; C10-C11-C12-N13 39°; C12-N13-C14-C15 36°; C9-C19-O20-C21 87°, 0.66
5: C1-S2-C5-O6 67°; C7-C9-C10-C11 -42°; C10-C11-C12-N13 -53°; C12-N13-C14-C15 -14°; C9-C19-O20-C21 91°, 1.65

**CS(=O)(=O)c1oc(F)c(/C=C\C=N\c2ccc[nH]2)c1OC(F)(F)F**

1: C1-S2-C5-O6 79°; C7-C9-C10-C11 -41°; C10-C11-C12-N13 177°; C12-N13-C14-C15 5°; C9-C19-O20-C21 -89°, 0.00
2: C1-S2-C5-O6 68°; C7-C9-C10-C11 -43°; C10-C11-C12-N13 178°; C12-N13-C14-C15 5°; C9-C19-O20-C21 91°, 0.89
3: C1-S2-C5-O6 -70°; C7-C9-C10-C11 139°; C10-C11-C12-N13 177°; C12-N13-C14-C15 12°; C9-C19-O20-C21 -86°, 0.91
4: C1-S2-C5-O6 89°; C7-C9-C10-C11 -125°; C10-C11-C12-N13 39°; C12-N13-C14-C15 27°; C9-C19-O20-C21 85°, 2.42